**Conformers, computed (isolated molecules, atoms numbered as in the SMILES, hydrogens last, from a machine-learned potential, ±0.1 kcal/mol)**

CCOc1ccnc(C(C)C)c1OC:

| conformer | shape | energy above the lowest (kcal/mol) |
| --- | --- | --- |
| 1 | C1-C2-O3-C4 179°; C2-O3-C4-C5 2°; N7-C8-C9-C10 63°; C8-C12-O13-C14 103° | 0.00 |
| 2 | C1-C2-O3-C4 179°; C2-O3-C4-C5 2°; N7-C8-C9-C10 -92°; C8-C12-O13-C14 107° | 0.14 |
| 3 | C1-C2-O3-C4 78°; C2-O3-C4-C5 6°; N7-C8-C9-C10 42°; C8-C12-O13-C14 105° | 1.18 |
| 4 | C1-C2-O3-C4 180°; C2-O3-C4-C5 0°; N7-C8-C9-C10 113°; C8-C12-O13-C14 -116° | 1.34 |
| 5 | C1-C2-O3-C4 -67°; C2-O3-C4-C5 119°; N7-C8-C9-C10 -57°; C8-C12-O13-C14 103° | 2.39 |

CCOc1ccnc([C@@H](C)OCC)n1:

| conformer | shape | energy above the lowest (kcal/mol) |
| --- | --- | --- |
| 1 | C1-C2-O3-C4 81°; C2-O3-C4-C5 -179°; N7-C8-C9-C10 110°; C8-C9-O11-C12 66°; C9-O11-C12-C13 178° | 0.00 |
| 2 | C1-C2-O3-C4 179°; C2-O3-C4-C5 -179°; N7-C8-C9-C10 -64°; C8-C9-O11-C12 64°; C9-O11-C12-C13 177° | 0.65 |
| 3 | C1-C2-O3-C4 80°; C2-O3-C4-C5 -177°; N7-C8-C9-C10 -54°; C8-C9-O11-C12 65°; C9-O11-C12-C13 176° | 0.98 |
| 4 | C1-C2-O3-C4 -178°; C2-O3-C4-C5 -180°; N7-C8-C9-C10 117°; C8-C9-O11-C12 61°; C9-O11-C12-C13 68° | 1.03 |
| 5 | C1-C2-O3-C4 -180°; C2-O3-C4-C5 180°; N7-C8-C9-C10 109°; C8-C9-O11-C12 63°; C9-O11-C12-C13 73° | 1.08 |

CCOc1ccnc([C@@H](CC)[C@@]2(OC)CC[C@@H](C=O)C2)c1OC:

| conformer | shape | energy above the lowest (kcal/mol) |
| --- | --- | --- |
| 1 | C1-C2-O3-C4 179°; C2-O3-C4-C5 2°; N7-C8-C9-C10 132°; C8-C9-C10-C11 -56°; C8-C9-C12-O13 167° | 0.00 |
| 2 | C1-C2-O3-C4 -76°; C2-O3-C4-C5 -8°; N7-C8-C9-C10 -61°; C8-C9-C10-C11 -69°; C8-C9-C12-O13 48° | 0.49 |
| 3 | C1-C2-O3-C4 -73°; C2-O3-C4-C5 -15°; N7-C8-C9-C10 -49°; C8-C9-C10-C11 -168°; C8-C9-C12-O13 164° | 0.87 |
| 4 | C1-C2-O3-C4 179°; C2-O3-C4-C5 1°; N7-C8-C9-C10 106°; C8-C9-C10-C11 -59°; C8-C9-C12-O13 129° | 1.82 |
| 5 | C1-C2-O3-C4 78°; C2-O3-C4-C5 5°; N7-C8-C9-C10 -59°; C8-C9-C10-C11 -54°; C8-C9-C12-O13 78° | 1.94 |